**Geometry, calculated (gas phase, Å, at the energy minimum)**

**O=C(O)[C@@H]1CSCC[C@@H]1Cc1cc[nH]n1, C10H14N2O2S**

Rotational constants (GHz): 0.984, 0.354, 0.319

29
C10H14N2O2S
H 1.528 -0.480 3.209
H -0.074 -2.115 1.827
H 1.921 1.509 1.793
S -0.859 -0.432 3.343
C 0.806 0.189 -1.913
C 0.777 0.310 3.145
C 0.032 -0.626 -3.818
C 0.709 0.203 0.607
H 2.083 1.287 -0.623
N 1.020 -1.391 -3.309
C -1.823 0.494 0.428
C 0.916 1.081 1.840
H -0.845 1.225 -3.006
H 1.425 -0.625 0.659
H -3.685 0.526 0.352
H -0.455 -0.874 -4.744
C -0.668 -0.470 0.577
H 0.909 0.967 4.004
C -0.868 -1.368 1.800
H 1.415 -2.226 -3.699
H 0.205 1.907 1.823
O -3.008 -0.154 0.456
O -1.757 1.685 0.266
C -0.142 0.414 -2.934
H -0.715 -1.113 -0.308
C 1.035 0.986 -0.671
H -1.825 -1.881 1.756
N 1.510 -0.918 -2.149
H 0.431 1.890 -0.711

**O=C(O)[C@@H]1CSCC[C@H]1Cc1cc[nH]n1, C10H14N2O2S**

Rotational constants (GHz): 0.736, 0.430, 0.328

29
C10H14N2O2S
H 4.601 0.237 -0.734
H 0.199 -0.137 -1.783
H -1.726 -0.330 -3.331
H -1.701 -1.313 0.291
O -2.378 0.490 2.556
H -2.619 2.282 0.270
O -0.237 0.999 2.774
H -0.297 1.377 0.258
H -2.758 -0.877 -2.010
C -1.136 0.729 0.522
C 1.672 -0.607 0.468
H 0.492 -2.353 0.354
S -2.265 1.461 -1.904
N 1.947 0.529 1.110
C 2.718 -0.938 -0.417
C 0.386 -1.330 0.717
H 0.567 1.045 2.216
C -0.662 -0.744 -1.494
N 3.144 0.920 0.644
C -1.887 -0.267 -2.256
H 0.212 -1.391 1.792
H 2.782 -1.795 -1.064
H 3.562 1.759 1.003
C -2.407 1.287 -0.117
H -3.257 0.651 0.130
C 3.646 0.068 -0.271
C -1.319 0.727 2.035
H -0.443 -1.777 -1.783
C -0.835 -0.698 0.024

**O=C(O)[C@@H]1CSCS[C@H]1O, C5H8O3S2**

Rotational constants (GHz): 1.247, 0.963, 0.767

18
C5H8O3S2
O 0.982 -1.677 -1.852
S -1.871 -0.113 -0.911
H -3.010 -0.459 1.120
H -0.031 0.574 -2.147
C 0.861 0.124 -0.252
O 1.992 -1.925 0.130
H 0.431 1.218 1.541
C -0.268 0.715 -1.091
H 1.478 -0.184 1.790
C -2.064 0.019 0.878
H -2.108 1.065 1.176
H -1.084 2.463 -1.194
C 0.608 0.183 1.252
C 1.244 -1.247 -0.761
H 2.210 -2.768 -0.288
H 1.733 0.759 -0.450
O -0.325 2.083 -0.744
S -0.779 -0.831 1.805

**O=C(O)[C@@H]1Cc2c(CCCO)cccc2C[C@@H]1Br, C14H17BrO3**

Rotational constants (GHz): 0.452, 0.254, 0.189

35
C14H17BrO3
H -1.004 0.723 -2.167
H -0.765 -1.715 -2.614
Br 2.679 -0.091 -2.754
C 0.528 0.461 2.362
H 0.508 -0.151 -3.905
O 0.026 2.288 -3.949
H 0.242 3.179 -4.250
C 0.440 -3.120 1.144
H 0.358 -3.828 -0.879
C 0.075 0.878 -2.051
O -1.821 2.168 1.503
C 0.726 -0.244 -2.846
H -1.014 -0.259 3.691
H 0.461 -4.110 1.579
C 0.491 -1.995 1.956
C 0.479 -0.713 1.412
C -1.975 0.959 2.237
C 0.409 -0.551 0.017
C 0.441 0.838 -0.577
H 0.554 -2.110 3.031
H -0.236 1.499 -0.037
H -2.891 0.989 2.833
C 0.365 2.238 -2.642
C -0.786 0.650 3.127
H 0.775 1.380 1.834
C 0.381 -2.960 -0.231
C 0.277 -1.581 -2.303
O 0.818 3.181 -2.054
H -1.765 2.895 2.127
H 0.850 -2.384 -2.766
H -2.093 0.177 1.487
C 0.365 -1.688 -0.801
H -0.666 1.453 3.861
H 1.442 1.259 -0.458
H 1.327 0.289 3.085